# Calculated tautomers (isolated molecules, 298.15 K, ±4 kJ/mol)

| tautomer A | tautomer B | ΔH (A to B) (kJ/mol) | ΔG (A to B) (kJ/mol) |
| --- | --- | --- | --- |
| C=C(O)c1c(SC)c(C(C)(C)C)nc(C)c1C(N)(F)F | CSc1c(C(C)(C)C)nc(C)c(C(N)(F)F)c1C(C)=O | -70.7 | -72.6 |
| C=C(O)C1=C(C(N)(F)F)C(=C)NC(C(C)(C)C)=C1SC | CSc1c(C(C)(C)C)nc(C)c(C(N)(F)F)c1C(C)=O | -164.5 | -167.4 |
| C=C1NC(C(C)(C)C)=C(SC)C(C(C)=O)=C1C(N)(F)F | CSc1c(C(C)(C)C)nc(C)c(C(N)(F)F)c1C(C)=O | -92.8 | -93.2 |
| C=C(O)c1cc(OC(C)C(N)=O)c2c(C(=N)O)cccc2c1SC | CSc1c(C(C)=O)cc(OC(C)C(N)=O)c2c(C(N)=O)cccc12 | -112.6 | -116.8 |
| CSc1c(C(C)=O)cc(OC(C)=C(N)O)c2c(C(=N)O)cccc12 | CSc1c(C(C)=O)cc(OC(C)C(N)=O)c2c(C(N)=O)cccc12 | -169.5 | -167.1 |
| C=C(O)c1cc(OC(C)=C(N)O)c2c(C(N)=O)cccc2c1SC | CSc1c(C(C)=O)cc(OC(C)C(N)=O)c2c(C(N)=O)cccc12 | -150.4 | -153.2 |
| CSc1c(C(C)=O)cc(OC(C)C(=N)O)c2c(C(=N)O)cccc12 | CSc1c(C(C)=O)cc(OC(C)C(N)=O)c2c(C(N)=O)cccc12 | -114.8 | -117.3 |